Distorted molecules, calculated positions (Å) and forces (eV/Å, ±0.009). Atoms in the order of the SMILES, hydrogens last

C=C[C@H](c1ccc(N)cc1)[S@](C)=O:

Energy above the relaxed shape: 1.328 eV

atom	x (Å)	y (Å)	z (Å)	Fx (eV/Å)	Fy (eV/Å)	Fz (eV/Å)
C1	2.841	-0.766	-2.322	3.827	-5.640	-4.356
C2	2.151	-0.026	-1.604	-3.520	4.768	4.277
C3	1.488	-0.423	-0.309	-0.291	-3.173	-0.642
C4	0.037	-0.148	-0.292	-1.531	-0.773	1.322
C5	-0.961	-1.136	0.023	4.793	-1.482	-0.602
C6	-2.226	-0.855	0.225	-3.868	2.395	-0.885
C7	-2.718	0.479	0.003	1.222	0.012	0.416
N8	-4.066	0.782	0.175	0.699	-3.375	0.992
C9	-1.757	1.488	-0.268	-2.305	0.402	0.876
C10	-0.429	1.131	-0.326	1.324	2.507	-1.050
S11	2.448	0.179	1.085	0.189	1.164	0.433
C12	1.363	-0.345	2.486	4.059	-1.522	-0.334
O13	2.346	1.667	0.965	0.170	-0.329	0.411
H14	3.324	-0.396	-3.228	-0.206	-0.110	0.250
H15	2.950	-1.898	-2.177	-0.055	1.814	0.114
H16	2.001	1.036	-1.858	0.220	-0.528	0.149
H17	1.581	-1.556	-0.195	0.140	1.114	-0.229
H18	-0.604	-2.184	0.096	-0.329	0.640	-0.010
H19	-3.004	-1.586	0.295	-0.042	-0.681	0.482
H20	-4.721	0.006	-0.004	0.648	0.975	0.095
H21	-4.290	1.616	-0.220	-1.170	2.530	-1.269
H22	-2.096	2.574	-0.276	0.619	-1.540	-0.202
H23	0.302	1.956	-0.482	-0.564	-0.730	0.203
H24	1.876	-0.011	3.406	-0.473	-0.113	-0.556
H25	0.473	0.066	2.278	-3.344	1.471	-0.218
H26	1.363	-1.438	2.397	-0.211	0.204	0.332

O=C(/C=C\S)Cc1ccco1:

Energy above the relaxed shape: 7.555 eV

atom	x (Å)	y (Å)	z (Å)	Fx (eV/Å)	Fy (eV/Å)	Fz (eV/Å)
O1	1.697	0.571	2.040	-1.297	-1.665	-3.221
C2	1.154	0.081	0.936	1.147	2.975	6.721
C3	1.549	0.551	-0.325	-2.307	-3.557	-1.428
C4	2.597	1.342	-0.529	-1.269	-0.660	-1.625
S5	3.563	2.172	0.522	1.264	1.276	1.990
C6	-0.006	-0.779	1.182	-1.924	-6.752	1.678
C7	-1.122	-0.687	0.265	2.028	-1.847	-0.317
C8	-1.595	-1.539	-0.663	-5.600	11.923	1.058
C9	-2.660	-0.737	-1.448	3.323	1.877	5.328
C10	-2.505	0.466	-0.562	-20.364	1.744	-19.686
O11	-1.766	0.531	0.241	13.819	-0.607	14.553
H12	1.034	-0.063	-1.189	1.164	1.759	1.409
H13	2.645	1.372	-1.613	1.462	1.088	0.074
H14	3.030	1.893	1.841	0.191	-0.198	-2.299
H15	0.367	-2.042	1.044	-0.721	3.563	0.074
H16	-0.681	-1.060	2.188	3.017	1.893	-1.304
H17	-1.375	-2.328	-1.024	3.561	-10.254	-3.481
H18	-3.181	-0.984	-2.362	-0.159	0.329	0.452
H19	-3.354	1.466	-0.641	2.662	-2.888	0.024

C=C(C)CC(=O)/C=C/CCl:

Energy above the relaxed shape: 2.793 eV

atom	x (Å)	y (Å)	z (Å)	Fx (eV/Å)	Fy (eV/Å)	Fz (eV/Å)
C1	-2.214	1.355	0.141	-0.013	-0.014	0.028
C2	-1.942	0.077	-0.129	-0.018	0.063	-0.039
C3	-2.272	-0.562	-1.444	0.022	-0.035	0.023
C4	-1.257	-0.812	0.880	0.384	0.490	0.086
C5	0.146	-1.138	0.407	-1.305	-3.463	-0.759
O6	0.427	-2.225	-0.058	-1.058	-2.113	-0.476
C7	1.242	-0.322	0.392	-9.913	10.519	6.142
C8	2.400	-0.234	0.119	9.992	-2.164	-3.339
C9	3.518	0.747	0.164	-0.320	0.271	0.158
Cl10	3.071	2.336	0.828	-0.040	-0.022	0.005
H11	-2.693	1.991	-0.591	0.005	-0.017	0.003
H12	-1.974	1.793	1.100	0.017	-0.008	-0.016
H13	-2.980	-1.381	-1.299	0.001	-0.001	-0.014
H14	-2.707	0.157	-2.133	-0.005	0.008	-0.008
H15	-1.382	-0.997	-1.902	-0.018	0.011	-0.007
H16	-1.204	-0.304	1.844	0.001	-0.006	-0.040
H17	-1.793	-1.753	0.991	0.128	-0.041	-0.048
H18	0.819	0.913	0.913	1.009	-3.077	-1.277
H19	2.660	-1.209	-0.282	1.312	-0.284	-0.432
H20	4.332	0.366	0.777	-0.097	-0.055	-0.005
H21	3.905	0.922	-0.838	-0.083	-0.061	0.016

C=CCC(=O)C(=O)c1cccs1:

Energy above the relaxed shape: 0.949 eV

atom	x (Å)	y (Å)	z (Å)	Fx (eV/Å)	Fy (eV/Å)	Fz (eV/Å)
C1	0.915	0.988	-3.431	0.810	-0.138	0.608
C2	1.162	0.056	-2.514	-3.473	-1.900	-1.307
C3	2.023	0.192	-1.345	0.573	-2.920	0.677
C4	1.259	0.364	-0.073	0.099	0.222	0.768
O5	1.367	1.336	0.659	-0.209	-0.789	-0.667
C6	0.412	-0.866	0.330	-0.974	1.266	1.212
O7	0.656	-1.953	-0.132	0.236	-0.503	-0.306
C8	-0.673	-0.639	1.325	0.248	1.467	-0.144
C9	-1.172	0.543	1.961	1.437	-1.629	-0.392
C10	-2.194	0.234	2.877	-0.311	-0.022	-1.544
C11	-2.563	-1.116	2.726	-3.657	1.766	4.044
S12	-1.583	-1.985	1.786	0.843	-1.869	-1.403
H13	0.255	0.827	-4.257	-0.275	0.033	-0.172
H14	1.461	1.893	-3.330	0.277	0.890	-0.425
H15	0.432	-0.834	-2.607	1.705	1.014	0.471
H16	2.600	-0.829	-1.221	-0.705	2.107	-0.179
H17	2.627	1.035	-1.462	1.378	1.108	-0.057
H18	-0.664	1.480	1.788	-0.291	0.078	0.165
H19	-2.735	1.027	3.390	0.015	-0.589	0.162
H20	-3.495	-1.516	3.329	2.274	0.405	-1.513

C#CC[C@H]1COC(=O)[C@@H]1C(F)(F)F:

Energy above the relaxed shape: 4.365 eV

atom	x (Å)	y (Å)	z (Å)	Fx (eV/Å)	Fy (eV/Å)	Fz (eV/Å)
C1	-0.608	-1.956	-2.159	-11.439	-8.863	-8.185
C2	0.161	-1.291	-1.700	9.181	7.728	4.874
C3	1.245	-0.444	-1.099	0.349	-4.567	1.399
C4	0.617	0.525	-0.157	0.837	-1.499	2.528
C5	-0.077	1.443	-0.924	-2.447	7.693	-0.144
O6	-1.054	2.050	0.025	-1.156	-0.250	0.462
C7	-1.428	1.174	1.104	8.533	-0.658	-9.995
O8	-2.152	1.365	1.889	-8.302	2.736	8.446
C9	-0.561	0.010	0.907	2.703	-1.483	-5.198
C10	0.123	-0.474	2.026	1.285	-5.212	7.436
F11	0.737	0.392	2.863	-0.355	-0.177	-1.752
F12	1.085	-1.575	1.877	-1.984	2.896	-0.797
F13	-0.805	-1.133	2.940	1.194	1.297	-2.002
H14	-1.440	-2.509	-2.915	2.933	1.764	2.996
H15	1.781	-1.287	-0.435	-0.270	2.117	-1.668
H16	1.871	-0.021	-1.916	-0.278	-0.144	0.960
H17	1.300	1.116	0.424	0.785	-0.328	0.525
H18	0.450	2.482	-1.260	-0.543	-2.808	0.555
H19	-0.591	1.085	-1.755	-1.023	-0.811	-1.317
H20	-1.038	-0.824	0.334	-0.004	0.571	0.879

N[C@H](CCC(=O)O)c1ccc(C(F)(F)F)cc1:

Energy above the relaxed shape: 11.677 eV

atom	x (Å)	y (Å)	z (Å)	Fx (eV/Å)	Fy (eV/Å)	Fz (eV/Å)
N1	1.398	0.527	2.069	-0.583	-7.889	-7.079
C2	1.564	0.796	0.370	-20.506	-5.596	11.825
C3	0.553	2.292	0.382	-3.589	-9.199	0.909
C4	-0.803	2.102	1.130	1.856	-3.303	-1.938
C5	-0.565	2.306	2.571	-7.579	-3.753	-2.206
O6	0.097	2.958	3.208	5.726	4.253	3.193
O7	-1.684	1.724	3.195	-0.257	-2.561	-8.614
C8	0.776	-0.220	-0.320	-1.081	-2.698	-0.515
C9	0.901	-0.292	-1.714	-0.664	-1.609	2.702
C10	0.359	-1.292	-2.534	6.495	7.843	4.723
C11	-0.437	-1.954	-1.949	-10.495	-13.009	1.727
C12	-1.224	-3.213	-2.857	5.937	8.493	-4.745
F13	-1.736	-4.135	-2.313	-2.925	-5.376	3.305
F14	-0.285	-3.700	-3.890	-1.563	0.582	2.232
F15	-2.099	-2.490	-3.602	-0.539	-0.719	0.035
C16	-0.800	-2.032	-0.665	1.035	0.582	5.074
C17	-0.159	-1.265	0.315	2.440	3.428	-5.597
H18	1.962	-0.451	2.108	-1.548	3.039	0.568
H19	1.820	1.157	2.578	3.340	4.245	2.982
H20	2.245	1.170	0.097	17.318	7.797	-6.620
H21	1.149	2.902	0.758	4.799	5.596	4.005
H22	0.639	2.372	-0.590	-1.091	0.976	-5.139
H23	-1.360	2.859	0.677	-1.660	1.304	0.057
H24	-1.443	1.023	1.016	2.225	3.041	-0.048
H25	-1.607	1.945	4.008	0.605	2.218	8.782
H26	1.578	0.276	-2.169	2.657	2.825	-1.634
H27	0.464	-1.119	-3.413	1.488	0.805	-10.630
H28	-1.352	-2.831	-0.259	-1.099	-0.824	-0.140
H29	-0.256	-1.137	1.316	-0.742	-0.490	2.792

CSCC(=S)OCN:

Energy above the relaxed shape: 0.286 eV

atom	x (Å)	y (Å)	z (Å)	Fx (eV/Å)	Fy (eV/Å)	Fz (eV/Å)
C1	-2.451	-1.131	0.697	0.100	-2.534	0.030
S2	-1.810	-0.945	-0.959	-0.064	0.131	-0.418
C3	-0.136	-1.568	-0.740	0.485	-1.090	0.075
C4	0.713	-0.564	-0.063	0.899	2.216	-0.083
S5	0.993	-0.491	1.571	-0.122	-0.232	-0.836
O6	1.159	0.375	-0.971	-0.301	-1.276	1.231
C7	1.933	1.534	-0.445	-0.857	-0.057	-0.495
N8	1.103	2.501	0.190	1.857	-0.932	1.188
H9	-3.491	-0.845	0.661	-0.153	0.177	0.132
H10	-2.374	-2.232	1.006	-0.284	1.422	-0.466
H11	-1.876	-0.594	1.407	0.302	0.805	0.609
H12	0.299	-1.739	-1.745	-0.468	-0.103	0.524
H13	-0.139	-2.499	-0.115	-0.084	0.703	-0.745
H14	2.351	1.944	-1.382	-0.112	-0.208	0.656
H15	2.689	1.105	0.207	-0.024	0.317	0.084
H16	0.432	2.843	-0.425	-1.333	0.639	-0.946
H17	0.712	2.193	1.078	0.157	0.020	-0.541

CN(C)/C(=C\c1ccco1)C1CC1:

Energy above the relaxed shape: 7.584 eV

atom	x (Å)	y (Å)	z (Å)	Fx (eV/Å)	Fy (eV/Å)	Fz (eV/Å)
C1	-1.154	-0.314	-1.687	-16.203	1.647	-6.433
N2	-0.016	-0.256	-1.266	12.048	1.835	-0.300
C3	0.977	-0.714	-2.280	-2.903	-3.238	2.871
C4	0.258	-0.566	-0.032	-1.262	-0.537	9.355
C5	-0.284	0.253	1.147	2.591	-4.967	-5.151
C6	-0.943	1.426	0.868	-0.272	-6.367	11.695
C7	-1.075	2.286	0.059	-3.648	10.571	-6.225
C8	-1.793	3.424	0.680	0.472	3.358	-3.056
C9	-1.923	3.227	1.957	-2.304	-0.286	3.287
O10	-1.645	1.992	2.231	2.985	-3.875	-0.511
C11	0.827	-2.001	0.398	2.730	7.826	-0.104
C12	1.472	-2.099	1.688	2.581	-6.351	-1.798
C13	2.524	-1.794	0.508	-4.948	4.187	3.938
H14	-1.625	-1.280	-1.791	0.142	-1.450	-0.326
H15	-1.369	0.147	-2.822	0.867	-0.796	2.685
H16	-2.088	0.151	-1.102	2.395	-0.130	-0.618
H17	0.751	-1.808	-2.394	0.567	0.751	-0.455
H18	1.893	-0.570	-1.894	3.222	0.206	1.307
H19	0.903	-0.219	-3.147	-0.792	1.835	-3.111
H20	-0.214	-0.275	2.065	-0.313	0.292	0.684
H21	-0.931	2.380	-0.947	0.939	-0.385	-2.246
H22	-2.058	4.414	0.284	0.401	-0.772	-0.542
H23	-2.416	3.697	2.872	0.761	0.031	-1.908
H24	0.598	-2.751	-0.232	-0.829	-2.762	-1.467
H25	1.550	-1.531	2.531	-0.655	1.988	1.573
H26	1.551	-3.257	1.997	-0.181	2.641	-0.459
H27	3.039	-2.531	0.133	2.746	-3.769	-1.669
H28	3.010	-0.778	0.709	-1.136	-1.484	-1.014